Calculated positions (Å) and forces (eV/Å, ±0.009), distorted molecules. Atoms in the order of the SMILES, hydrogens last

# COC/C=C\c1ccc(C(F)(F)F)cc1

Energy above the relaxed shape: 3.443 eV

atom x y z Fx Fy Fz
C1 -2.283 -3.138 -0.429 5.256 -0.713 -0.214
O2 -1.056 -2.845 0.452 -0.838 0.095 0.478
C3 0.223 -2.594 -0.228 -3.367 -3.541 -2.552
C4 1.291 -2.374 0.662 1.646 3.362 3.269
C5 1.669 -1.054 1.014 -2.237 -4.002 -1.364
C6 1.026 0.160 0.641 -2.296 3.845 -2.127
C7 -0.428 0.339 0.390 4.821 0.593 1.604
C8 -0.785 1.735 0.099 -6.464 -8.335 0.592
C9 0.023 2.629 -0.235 5.111 4.462 -0.417
C10 -0.486 3.886 -0.791 -0.028 2.959 2.020
F11 -0.434 3.951 -2.094 -0.371 -0.134 -0.839
F12 0.251 4.958 -0.323 0.151 -0.708 -0.501
F13 -1.726 4.222 -0.340 0.239 -0.902 -0.913
C14 1.444 2.525 0.053 -2.544 5.054 -3.000
C15 1.924 1.417 0.419 2.624 -9.646 3.857
H16 -1.947 -4.060 -0.996 -1.003 0.710 0.598
H17 -3.078 -3.308 0.271 -0.421 0.401 -0.222
H18 -2.188 -2.318 -1.138 -1.429 0.188 0.005
H19 0.367 -3.545 -0.841 0.219 1.009 0.452
H20 0.066 -1.803 -0.916 0.086 0.974 -0.729
H21 1.631 -3.183 1.323 0.225 0.304 -0.723
H22 2.375 -1.000 1.753 1.990 0.336 1.580
H23 -1.028 -0.560 0.632 -0.257 1.107 -0.349
H24 -1.869 1.784 -0.111 0.612 0.680 0.267
H25 2.029 3.380 -0.236 0.322 0.154 0.338
H26 3.007 1.058 0.750 -2.048 1.747 -1.111

# N#CCC(O)(O)c1ccncc1

Energy above the relaxed shape: 11.231 eV

atom x y z Fx Fy Fz
N1 -0.333 0.270 -4.021 -12.583 4.512 -35.598
C2 -0.020 0.151 -3.103 12.194 -4.468 31.051
C3 0.476 0.083 -1.832 3.883 -0.405 -1.354
C4 -0.553 -0.149 -0.981 -3.521 -0.553 6.247
O5 -0.921 -1.590 -1.088 -6.267 3.054 0.215
O6 -1.504 0.969 -0.987 -0.640 -3.841 -5.793
C7 -0.140 -0.092 0.371 2.679 4.395 11.108
C8 -0.328 1.109 1.361 1.801 -2.038 -4.005
C9 0.369 1.223 2.745 -5.424 2.761 -5.514
N10 0.764 0.177 3.233 3.290 -4.536 1.049
C11 1.015 -1.019 2.268 5.768 3.489 23.934
C12 0.662 -1.104 1.205 -8.600 -2.051 -24.065
H13 1.155 -0.681 -1.626 1.194 -1.764 -0.614
H14 1.074 0.894 -1.623 0.656 2.362 0.645
H15 -2.001 -1.397 -0.748 4.368 -1.633 -1.358
H16 -1.667 0.737 -2.023 -0.938 2.228 2.933
H17 -0.744 1.983 0.846 -0.089 -0.128 0.778
H18 0.010 2.190 3.191 1.155 -1.084 0.525
H19 1.398 -1.721 3.020 0.146 -0.278 -1.284
H20 0.629 -1.999 0.544 0.928 -0.021 1.099

# COc1ccc([C@H]2C[C@H]2C2CCC2)cc1

Energy above the relaxed shape: 0.161 eV

atom x y z Fx Fy Fz
C1 2.216 -0.975 -4.487 -0.006 -0.029 0.011
O2 0.879 -0.865 -4.044 0.000 0.000 -0.007
C3 0.659 -1.031 -2.711 -0.010 0.001 -0.010
C4 -0.673 -0.938 -2.298 0.010 -0.006 0.020
C5 -0.994 -1.086 -0.962 0.047 0.002 -0.003
C6 -0.008 -1.331 0.003 0.004 -0.006 -0.024
C7 -0.395 -1.494 1.432 -0.003 0.000 -0.019
C8 0.520 -1.068 2.545 0.000 0.012 0.009
C9 -0.740 -0.288 2.278 0.001 0.005 0.006
C10 -0.643 1.092 1.711 0.015 0.035 -0.027
C11 -1.904 1.750 1.101 -0.073 0.016 0.014
C12 -1.431 3.094 1.696 -1.671 1.419 0.935
C13 -0.559 2.291 2.685 -0.013 0.061 0.056
C14 1.308 -1.427 -0.427 -0.025 0.003 -0.010
C15 1.654 -1.279 -1.773 -0.008 -0.001 0.018
H16 2.621 -1.967 -4.276 -0.001 0.022 -0.005
H17 2.850 -0.219 -4.020 0.008 0.011 0.003
H18 2.192 -0.814 -5.559 -0.006 -0.001 -0.001
H19 -1.433 -0.747 -3.042 -0.003 0.004 -0.006
H20 -2.027 -1.004 -0.651 -0.027 0.002 0.005
H21 -0.993 -2.374 1.635 0.001 0.004 0.002
H22 0.574 -1.686 3.429 0.001 -0.003 0.000
H23 1.447 -0.586 2.268 -0.004 -0.009 0.001
H24 -1.550 -0.428 2.984 0.000 -0.001 0.003
H25 0.176 1.144 0.991 -0.005 -0.004 0.010
H26 -2.045 1.680 0.024 -0.002 0.009 0.003
H27 -2.802 1.390 1.606 0.012 0.000 -0.008
H28 -0.815 3.641 0.983 -0.076 0.067 0.043
H29 -2.258 3.832 2.147 1.843 -1.604 -1.020
H30 0.427 2.676 2.941 -0.024 0.001 -0.009
H31 -1.106 2.074 3.603 0.003 -0.009 0.002
H32 2.089 -1.626 0.293 0.010 0.000 0.011
H33 2.689 -1.361 -2.064 0.006 -0.002 -0.002

# CC(=O)N[C@H]1CC[C@H](CF)C1=O

Energy above the relaxed shape: 1.382 eV

atom x y z Fx Fy Fz
C1 -0.375 0.138 4.013 0.206 0.156 0.616
C2 -0.664 -0.318 2.624 -2.121 -0.929 -2.581
O3 -1.591 -1.113 2.355 1.643 1.064 0.847
N4 0.015 0.270 1.546 -1.617 -0.832 3.194
C5 -0.101 -0.206 0.246 0.074 -1.307 -0.798
C6 -1.366 0.226 -0.513 3.214 -1.333 -2.436
C7 -0.865 -0.074 -2.007 0.377 1.972 2.684
C8 0.572 0.477 -2.028 0.584 -4.910 -0.553
C9 1.452 -0.447 -3.039 3.156 5.356 1.930
F10 1.422 -1.702 -2.665 -0.372 -2.099 0.149
C11 1.045 0.350 -0.569 0.630 0.748 -0.877
O12 2.118 0.753 -0.152 -1.034 -0.517 -0.095
H13 -0.021 -0.705 4.620 -0.320 0.105 -0.204
H14 -1.288 0.559 4.476 0.475 -0.379 -0.359
H15 0.407 0.887 4.053 0.077 0.218 -0.095
H16 0.855 0.688 1.785 1.933 1.035 0.291
H17 0.065 -1.340 0.190 -0.587 1.163 0.009
H18 -2.191 -0.353 -0.301 -1.819 -0.910 0.789
H19 -1.490 1.259 -0.405 -0.496 1.489 0.388
H20 -1.490 0.322 -2.729 -1.209 1.430 -1.391
H21 -0.962 -1.089 -2.182 0.557 -2.213 -0.062
H22 0.667 1.463 -2.297 0.068 2.379 -0.835
H23 2.604 -0.033 -2.995 -2.539 -1.074 0.237
H24 1.205 -0.216 -4.048 -0.879 -0.613 -0.851

# C1=C(Oc2ccccc2)[C@H]1c1ccncc1

Energy above the relaxed shape: 0.533 eV

atom x y z Fx Fy Fz
C1 -0.128 1.566 0.926 0.346 0.957 0.388
C2 -0.561 0.362 0.755 0.513 0.518 0.508
O3 -1.190 -0.581 0.116 -1.025 -0.709 -1.280
C4 -1.857 -0.264 -1.089 0.754 2.312 0.314
C5 -1.954 1.084 -1.586 -0.309 -1.193 0.364
C6 -2.656 1.289 -2.785 0.833 0.946 1.073
C7 -3.205 0.207 -3.476 -0.299 2.847 -1.769
C8 -3.035 -1.034 -2.998 -0.569 -2.338 0.413
C9 -2.386 -1.300 -1.788 -0.334 0.125 -0.661
C10 0.291 0.492 1.954 0.432 -0.142 -0.276
C11 1.687 -0.047 1.984 0.144 0.783 -2.770
C12 2.273 -0.493 3.115 1.342 -1.430 1.456
C13 3.581 -1.058 3.066 -0.647 0.908 1.057
N14 4.334 -1.048 1.975 1.093 -1.450 2.673
C15 3.782 -0.608 0.909 -1.013 1.125 -3.507
C16 2.497 -0.097 0.809 -1.240 0.268 -0.037
H17 0.004 2.633 0.710 -0.181 -0.857 0.028
H18 -1.550 1.912 -0.999 -0.172 -0.355 -0.420
H19 -2.711 2.347 -3.111 -0.217 -0.974 -0.092
H20 -3.714 0.439 -4.444 0.402 -0.577 1.050
H21 -3.511 -1.848 -3.542 0.309 -0.031 0.180
H22 -2.301 -2.279 -1.398 0.046 -0.828 0.206
H23 -0.157 0.453 2.934 -0.373 0.201 0.262
H24 1.715 -0.495 4.041 0.104 -0.038 0.138
H25 4.049 -1.430 3.990 -0.296 0.117 -0.504
H26 4.381 -0.669 -0.004 -0.116 0.142 0.212
H27 2.088 0.241 -0.174 0.477 -0.325 0.995

# C#CC/C=C\[C@H](O)F

Energy above the relaxed shape: 0.276 eV

atom x y z Fx Fy Fz
C1 2.626 -1.108 0.540 0.042 0.033 -0.016
C2 1.570 -1.178 -0.036 0.638 -0.349 0.758
C3 0.260 -1.284 -0.609 0.100 3.204 -3.424
C4 -0.841 -0.872 0.282 -0.539 -0.429 0.999
C5 -1.387 0.330 0.479 0.149 -0.010 -0.156
C6 -1.007 1.604 -0.220 0.017 -0.014 -0.012
O7 0.327 1.720 -0.532 0.022 -0.019 0.027
F8 -1.385 2.642 0.623 -0.010 0.025 0.013
H9 3.564 -1.064 1.036 0.014 0.042 -0.042
H10 0.270 -0.521 -1.530 -0.006 -1.496 1.741
H11 0.089 -2.214 -1.089 -0.149 -1.057 -0.010
H12 -1.199 -1.693 0.890 -0.245 0.098 0.164
H13 -2.181 0.438 1.204 -0.027 -0.034 -0.030
H14 -1.557 1.756 -1.149 0.008 -0.005 0.020
H15 0.851 1.372 0.199 -0.015 0.013 -0.033